Torsional profiles, calculated (gas phase, the rest relaxed at each angle, atoms numbered as in the SMILES, hydrogens last, machine-learned potential, ±0.1 kcal/mol)

**CC[C@H]1C=C[C@@H]([N+](=O)[O-])C=C1**

{"c5_c6_n7_o8_angle_degrees": 0, "relative_energy_kcal_per_mol": 0.2}
{"c5_c6_n7_o8_angle_degrees": 60, "relative_energy_kcal_per_mol": 0.0}
{"c5_c6_n7_o8_angle_degrees": 120, "relative_energy_kcal_per_mol": 0.1}
{"c5_c6_n7_o8_angle_degrees": 180, "relative_energy_kcal_per_mol": 0.2}
{"c5_c6_n7_o8_angle_degrees": 240, "relative_energy_kcal_per_mol": 0.0}
{"c5_c6_n7_o8_angle_degrees": 300, "relative_energy_kcal_per_mol": 0.1}

**CC[C@@H]1CN1**

{"c1_c2_c3_c4_angle_degrees": 0, "relative_energy_kcal_per_mol": 1.9}
{"c1_c2_c3_c4_angle_degrees": 60, "relative_energy_kcal_per_mol": 2.1}
{"c1_c2_c3_c4_angle_degrees": 120, "relative_energy_kcal_per_mol": 1.5}
{"c1_c2_c3_c4_angle_degrees": 180, "relative_energy_kcal_per_mol": 1.5}
{"c1_c2_c3_c4_angle_degrees": 240, "relative_energy_kcal_per_mol": 1.8}
{"c1_c2_c3_c4_angle_degrees": 300, "relative_energy_kcal_per_mol": 1.6}

**C#CC/C=C/C**

{"c2_c3_c4_c5_angle_degrees": 0, "relative_energy_kcal_per_mol": 0.0}
{"c2_c3_c4_c5_angle_degrees": 60, "relative_energy_kcal_per_mol": 2.6}
{"c2_c3_c4_c5_angle_degrees": 120, "relative_energy_kcal_per_mol": 0.5}
{"c2_c3_c4_c5_angle_degrees": 180, "relative_energy_kcal_per_mol": 2.3}
{"c2_c3_c4_c5_angle_degrees": 240, "relative_energy_kcal_per_mol": 0.5}
{"c2_c3_c4_c5_angle_degrees": 300, "relative_energy_kcal_per_mol": 2.6}